Deprotonation enthalpies, calculated (isolated molecules, 298.15 K, from a machine-learned potential, ±2 kJ/mol):

**CC(=O)NN1CCOCC1**

ion formed: atom; deprotonation enthalpy (kJ/mol)
- CC(=O)[N-]N1CCOCC1: N; 1472.3
- [CH2-]C(=O)NN1CCOCC1: C; 1553.8

**O=C(Cl)Cc1ccco1**

- O=C(Cl)[CH-]c1ccco1: C; 1400.6